**Vibrations, calculated (gas phase, harmonic)**

C=C/C=C(/OC(F)(F)F)C(=O)Cl, C6H4ClF3O2:

Vibrational wavenumbers, cm⁻¹: 28, 48, 64, 92, 133, 165, 219, 246, 321, 358, 366, 424, 460, 516, 539, 592, 638, 648, 690, 706, 770, 898, 938, 945, 964, 1027, 1035, 1194, 1212, 1240, 1257, 1313, 1321, 1352, 1458, 1629, 1677, 1796, 3152, 3172, 3230, 3254
Zero-point energy: 60.2 kcal/mol
Entropy at 298.15 K (vibrations below 60 cm^-1 counted as 60): 454.0 J/(mol K)
Rotational constants (GHz): 0.935, 0.690, 0.439

C=C/C=C(/OC)C(=O)C#N, C7H7NO2:

Vibrational wavenumbers, cm⁻¹: 27, 101, 120, 128, 172, 199, 255, 258, 298, 353, 391, 443, 449, 563, 642, 665, 714, 769, 889, 934, 977, 1035, 1047, 1115, 1183, 1192, 1242, 1268, 1320, 1383, 1459, 1482, 1506, 1515, 1624, 1662, 1737, 2270, 3027, 3098, 3147, 3171, 3181, 3230, 3251
Zero-point energy: 79.3 kcal/mol
Entropy at 298.15 K (vibrations below 60 cm^-1 counted as 60): 420.0 J/(mol K)
Rotational constants (GHz): 1.972, 0.954, 0.646

C=C/C=C(\OC)C(=O)C#N, C7H7NO2:

Vibrational wavenumbers, cm⁻¹: 26, 59, 106, 112, 158, 181, 198, 255, 288, 331, 386, 426, 499, 545, 635, 691, 766, 796, 906, 952, 975, 986, 1030, 1117, 1179, 1190, 1224, 1266, 1314, 1395, 1455, 1494, 1500, 1519, 1628, 1668, 1716, 2268, 3048, 3142, 3151, 3172, 3189, 3200, 3250
Zero-point energy: 79.2 kcal/mol
Entropy at 298.15 K (vibrations below 60 cm^-1 counted as 60): 430.2 J/(mol K)
Rotational constants (GHz): 1.560, 1.090, 0.662

C=C/C=C(/OC)C(=O)C(=C)C, C9H12O2:

Vibrational wavenumbers, cm⁻¹: 34, 55, 91, 126, 153, 165, 186, 209, 239, 298, 316, 329, 361, 406, 424, 494, 605, 620, 661, 672, 720, 828, 870, 913, 933, 951, 981, 1016, 1021, 1038, 1073, 1104, 1181, 1187, 1238, 1253, 1327, 1329, 1397, 1416, 1450, 1462, 1479, 1481, 1499, 1503, 1517, 1637, 1682, 1686, 1718, 3022, 3049, 3091, 3118, 3140, 3146, 3155, 3162, 3182, 3202, 3245, 3249
Zero-point energy: 118.8 kcal/mol
Entropy at 298.15 K (vibrations below 60 cm^-1 counted as 60): 457.6 J/(mol K)
Rotational constants (GHz): 1.391, 0.807, 0.587

C=C/C=C(/OC)C(=O)C1CC1, C9H12O2:

Vibrational wavenumbers, cm⁻¹: 22, 46, 108, 117, 149, 189, 208, 267, 295, 309, 316, 367, 426, 471, 554, 642, 670, 750, 772, 810, 840, 881, 909, 912, 920, 982, 1036, 1044, 1056, 1094, 1106, 1120, 1136, 1182, 1186, 1218, 1224, 1242, 1259, 1316, 1367, 1421, 1460, 1461, 1480, 1498, 1505, 1518, 1626, 1670, 1733, 3021, 3090, 3143, 3152, 3155, 3158, 3177, 3227, 3241, 3246, 3247, 3260
Zero-point energy: 120.1 kcal/mol
Entropy at 298.15 K (vibrations below 60 cm^-1 counted as 60): 443.8 J/(mol K)
Rotational constants (GHz): 1.586, 0.735, 0.527

C=C/C=C(\OC)C(=O)C1CC1, C9H12O2:

Vibrational wavenumbers, cm⁻¹: 31, 54, 97, 118, 136, 167, 186, 232, 249, 274, 304, 334, 392, 531, 550, 689, 697, 773, 780, 813, 843, 891, 908, 928, 941, 960, 1002, 1032, 1057, 1096, 1100, 1112, 1141, 1183, 1193, 1213, 1218, 1222, 1234, 1310, 1345, 1420, 1455, 1461, 1486, 1499, 1503, 1515, 1637, 1675, 1732, 3021, 3090, 3149, 3150, 3150, 3155, 3183, 3192, 3217, 3244, 3246, 3258
Zero-point energy: 119.8 kcal/mol
Entropy at 298.15 K (vibrations below 60 cm^-1 counted as 60): 449.9 J/(mol K)
Rotational constants (GHz): 2.186, 0.623, 0.522